**Computed bond dissociation enthalpy by substituent (isolated molecules, 298.15 K, machine-learned potential, ±0.5 kcal/mol)**

{"substituent": "dimethylamino", "molecule": "CN(C)CC#CCCl", "product": "CN(C)[CH]C#CCCl + [H]", "bond_dissociation_enthalpy_kcal_per_mol": 79.9}
{"substituent": "ethynyl", "molecule": "C#CCC#CCCl", "product": "C#C[CH]C#CCCl + [H]", "bond_dissociation_enthalpy_kcal_per_mol": 80.7}
{"substituent": "methylthio", "molecule": "CSCC#CCCl", "product": "CS[CH]C#CCCl + [H]", "bond_dissociation_enthalpy_kcal_per_mol": 81.7}
{"substituent": "formyl", "molecule": "O=CCC#CCCl", "product": "O=C[CH]C#CCCl + [H]", "bond_dissociation_enthalpy_kcal_per_mol": 82.9}
{"substituent": "methoxycarbonyl", "molecule": "COC(=O)CC#CCCl", "product": "COC(=O)[CH]C#CCCl + [H]", "bond_dissociation_enthalpy_kcal_per_mol": 85.4}
{"substituent": "carboxy", "molecule": "O=C(O)CC#CCCl", "product": "O=C(O)[CH]C#CCCl + [H]", "bond_dissociation_enthalpy_kcal_per_mol": 85.5}
{"substituent": "cyclopropyl", "molecule": "ClCC#CCC1CC1", "product": "ClCC#C[CH]C1CC1 + [H]", "bond_dissociation_enthalpy_kcal_per_mol": 86.3}
{"substituent": "nitro", "molecule": "O=[N+]([O-])CC#CCCl", "product": "O=[N+]([O-])[CH]C#CCCl + [H]", "bond_dissociation_enthalpy_kcal_per_mol": 86.9}
{"substituent": "methyl", "molecule": "CCC#CCCl", "product": "C[CH]C#CCCl + [H]", "bond_dissociation_enthalpy_kcal_per_mol": 88.2}
{"substituent": "fluoro", "molecule": "FCC#CCCl", "product": "F[CH]C#CCCl + [H]", "bond_dissociation_enthalpy_kcal_per_mol": 88.2}
{"substituent": "isopropyl", "molecule": "CC(C)CC#CCCl", "product": "CC(C)[CH]C#CCCl + [H]", "bond_dissociation_enthalpy_kcal_per_mol": 89.4}
{"substituent": "benzyl", "molecule": "ClCC#CCCc1ccccc1", "product": "ClCC#C[CH]Cc1ccccc1 + [H]", "bond_dissociation_enthalpy_kcal_per_mol": 89.9}

{"substituent": "hydroxy", "molecule": "CN(C)c1ccc(O)o1", "product": "CN(C)c1c[c]c(O)o1 + [H]", "bond_dissociation_enthalpy_kcal_per_mol": 117.1}
{"substituent": "ethyl", "molecule": "CCc1ccc(N(C)C)o1", "product": "CCc1[c]cc(N(C)C)o1 + [H]", "bond_dissociation_enthalpy_kcal_per_mol": 119.3}
{"substituent": "methyl", "molecule": "Cc1ccc(N(C)C)o1", "product": "Cc1[c]cc(N(C)C)o1 + [H]", "bond_dissociation_enthalpy_kcal_per_mol": 119.3}
{"substituent": "H", "molecule": "CN(C)c1ccco1 (2-dimethylaminofuran)", "product": "CN(C)c1c[c]co1 + [H]", "bond_dissociation_enthalpy_kcal_per_mol": 119.4}
{"substituent": "cyclopropyl", "molecule": "CN(C)c1ccc(C2CC2)o1", "product": "CN(C)c1c[c]c(C2CC2)o1 + [H]", "bond_dissociation_enthalpy_kcal_per_mol": 119.4}
{"substituent": "methylthio", "molecule": "CSc1ccc(N(C)C)o1", "product": "CSc1[c]cc(N(C)C)o1 + [H]", "bond_dissociation_enthalpy_kcal_per_mol": 119.6}
{"substituent": "formyl", "molecule": "CN(C)c1ccc(C=O)o1", "product": "CN(C)c1c[c]c(C=O)o1 + [H]", "bond_dissociation_enthalpy_kcal_per_mol": 119.6}
{"substituent": "cyanomethyl", "molecule": "CN(C)c1ccc(CC#N)o1", "product": "CN(C)c1c[c]c(CC#N)o1 + [H]", "bond_dissociation_enthalpy_kcal_per_mol": 119.9}
{"substituent": "carboxy", "molecule": "CN(C)c1ccc(C(=O)O)o1", "product": "CN(C)c1c[c]c(C(=O)O)o1 + [H]", "bond_dissociation_enthalpy_kcal_per_mol": 120.2}
{"substituent": "bromo", "molecule": "CN(C)c1ccc(Br)o1", "product": "CN(C)c1c[c]c(Br)o1 + [H]", "bond_dissociation_enthalpy_kcal_per_mol": 120.5}
{"substituent": "trifluoromethyl", "molecule": "CN(C)c1ccc(C(F)(F)F)o1", "product": "CN(C)c1c[c]c(C(F)(F)F)o1 + [H]", "bond_dissociation_enthalpy_kcal_per_mol": 120.5}
{"substituent": "fluoro", "molecule": "CN(C)c1ccc(F)o1", "product": "CN(C)c1c[c]c(F)o1 + [H]", "bond_dissociation_enthalpy_kcal_per_mol": 121.4}

{"substituent": "carboxy", "molecule": "O=C(O)C=C=Cc1ccncc1", "product": "O=C(O)C=C=[C]c1ccncc1 + [H]", "bond_dissociation_enthalpy_kcal_per_mol": 85.7}
{"substituent": "fluoro", "molecule": "FC=C=Cc1ccncc1", "product": "FC=C=[C]c1ccncc1 + [H]", "bond_dissociation_enthalpy_kcal_per_mol": 85.8}
{"substituent": "methyl", "molecule": "CC=C=Cc1ccncc1", "product": "CC=C=[C]c1ccncc1 + [H]", "bond_dissociation_enthalpy_kcal_per_mol": 86.8}
{"substituent": "H", "molecule": "C=C=Cc1ccncc1", "product": "C=C=[C]c1ccncc1 + [H]", "bond_dissociation_enthalpy_kcal_per_mol": 87.5}
{"substituent": "2-oxopropyl", "molecule": "CC(=O)CC=C=Cc1ccncc1", "product": "CC(=O)CC=C=[C]c1ccncc1 + [H]", "bond_dissociation_enthalpy_kcal_per_mol": 87.8}
{"substituent": "silyl", "molecule": "[SiH3]C=C=Cc1ccncc1", "product": "[SiH3]C=C=[C]c1ccncc1 + [H]", "bond_dissociation_enthalpy_kcal_per_mol": 88.0}
{"substituent": "trimethylsilyl", "molecule": "C[Si](C)(C)C=C=Cc1ccncc1", "product": "C[Si](C)(C)C=C=[C]c1ccncc1 + [H]", "bond_dissociation_enthalpy_kcal_per_mol": 88.6}